# Calculated bond lengths and angles of O/N=C\C#Cc1ccccc1 (isolated molecules, atoms numbered as in the SMILES, hydrogens last)

bond: length (Å)
- O1-N2: 1.389
- N2=C3: 1.285
- C3-C4: 1.419
- C4#C5: 1.211
- C5-C6: 1.427
- C6:C7: 1.400
- C7:C8: 1.388
- C8:C9: 1.391
- C9:C10: 1.391
- C10:C11: 1.388
- C11:C6: 1.399

angle: value (degrees)
- O1-N2-C3: 111.4
- N2-C3-C4: 125.9
- C3-C4-C5: 178.8
- C4-C5-C6: 178.4
- C5-C6-C7: 119.9
- C5-C6-C11: 120.6
- C7-C6-C11: 119.5
- C6-C7-C8: 120.1
- C7-C8-C9: 120.2
- C8-C9-C10: 119.9
- C9-C10-C11: 120.2
- C10-C11-C6: 120.1